Bond lengths and angles (calculated, isolated molecules, atoms numbered as in the SMILES, hydrogens last)

**CN(C)C1CCN(N(C)C)CC1**

bond: length (Å)
- C1-N2: 1.455
- N2-C3: 1.455
- N2-C4: 1.465
- C4-C5: 1.526
- C5-C6: 1.521
- C6-N7: 1.451
- N7-N8: 1.430
- N8-C9: 1.456
- N8-C10: 1.449
- N7-C11: 1.457
- C11-C12: 1.521
- C12-C4: 1.527

angle: value (degrees)
- C1-N2-C3: 108.6
- C1-N2-C4: 111.3
- C3-N2-C4: 111.6
- N2-C4-C5: 111.6
- N2-C4-C12: 111.3
- C5-C4-C12: 108.6
- C4-C5-C6: 111.7
- C5-C6-N7: 110.1
- C6-N7-N8: 110.2
- C6-N7-C11: 110.3
- N8-N7-C11: 115.1
- N7-N8-C9: 114.7
- N7-N8-C10: 109.3
- C9-N8-C10: 111.2

**CN(C)C1CCN(O)CC1**

bond: length (Å)
- C1-N2: 1.455
- N2-C3: 1.455
- N2-C4: 1.464
- C4-C5: 1.527
- C5-C6: 1.520
- C6-N7: 1.456
- N7-O8: 1.442
- N7-C9: 1.456
- C9-C10: 1.520
- C10-C4: 1.527

angle: value (degrees)
- C1-N2-C3: 108.7
- C1-N2-C4: 111.5
- C3-N2-C4: 111.5
- N2-C4-C5: 111.3
- N2-C4-C10: 111.3
- C5-C4-C10: 108.4
- C4-C5-C6: 111.6
- C5-C6-N7: 109.8
- C6-N7-O8: 105.9
- C6-N7-C9: 109.5
- O8-N7-C9: 105.8
- N7-C9-C10: 109.8
- C9-C10-C4: 111.6

**CN(C)C1CCN([N+](=O)[O-])CC1**

bond: length (Å)
- C1-N2: 1.455
- N2-C3: 1.455
- N2-C4: 1.464
- C4-C5: 1.527
- C5-C6: 1.519
- C6-N7: 1.464
- N7-N8: 1.386
- N8=O9: 1.221
- N8-O10: 1.221
- N7-C11: 1.464
- C11-C12: 1.519
- C12-C4: 1.527

angle: value (degrees)
- C1-N2-C3: 109.0
- C1-N2-C4: 111.4
- C3-N2-C4: 111.4
- N2-C4-C5: 111.6
- N2-C4-C12: 111.6
- C5-C4-C12: 106.1
- C4-C5-C6: 111.8
- C5-C6-N7: 109.2
- C6-N7-N8: 113.8
- C6-N7-C11: 117.2
- N8-N7-C11: 113.8
- N7-N8-O9: 117.3
- N7-N8-O10: 117.3
- O9-N8-O10: 125.4

**CN(C)N1CCC(CO)CC1**

bond: length (Å)
- C1-N2: 1.449
- N2-C3: 1.456
- N2-N4: 1.430
- N4-C5: 1.453
- C5-C6: 1.521
- C6-C7: 1.525
- C7-C8: 1.512
- C8-O9: 1.422
- C7-C10: 1.524
- C10-C11: 1.520
- C11-N4: 1.460

angle: value (degrees)
- C1-N2-C3: 111.1
- C1-N2-N4: 109.4
- C3-N2-N4: 114.7
- N2-N4-C5: 110.0
- N2-N4-C11: 115.1
- C5-N4-C11: 111.1
- N4-C5-C6: 109.7
- C5-C6-C7: 111.1
- C6-C7-C8: 110.8
- C6-C7-C10: 109.7
- C8-C7-C10: 111.9
- C7-C8-O9: 108.4
- C7-C10-C11: 110.6
- C10-C11-N4: 109.5

**CN(C)N1CCC(Cl)CC1**

bond: length (Å)
- C1-N2: 1.449
- N2-C3: 1.457
- N2-N4: 1.430
- N4-C5: 1.462
- C5-C6: 1.520
- C6-C7: 1.519
- C7-Cl8: 1.806
- C7-C9: 1.519
- C9-C10: 1.520
- C10-N4: 1.456

angle: value (degrees)
- C1-N2-C3: 111.2
- C1-N2-N4: 109.4
- C3-N2-N4: 114.6
- N2-N4-C5: 114.8
- N2-N4-C10: 109.7
- C5-N4-C10: 111.1
- N4-C5-C6: 109.1
- C5-C6-C7: 111.5
- C6-C7-Cl8: 109.8
- C6-C7-C9: 110.9
- Cl8-C7-C9: 109.9
- C7-C9-C10: 112.0
- C9-C10-N4: 109.4

**CN(C)N1CCC(O)CC1**

bond: length (Å)
- C1-N2: 1.449
- N2-C3: 1.456
- N2-N4: 1.429
- N4-C5: 1.454
- C5-C6: 1.522
- C6-C7: 1.519
- C7-O8: 1.420
- C7-C9: 1.520
- C9-C10: 1.521
- C10-N4: 1.460

angle: value (degrees)
- C1-N2-C3: 111.1
- C1-N2-N4: 109.4
- C3-N2-N4: 114.7
- N2-N4-C5: 110.1
- N2-N4-C10: 115.1
- C5-N4-C10: 111.2
- N4-C5-C6: 109.6
- C5-C6-C7: 110.8
- C6-C7-O8: 112.2
- C6-C7-C9: 110.1
- O8-C7-C9: 112.1
- C7-C9-C10: 110.4
- C9-C10-N4: 109.3